# Electron affinities of radicals (calculated, isolated molecules, 298.15 K, ±0.6 kcal/mol)

radical                      anion                         electron affinity (kcal/mol)
CC(CC(N)=O)OC(=O)[CH]N       CC(CC(N)=O)OC(=O)[CH-]N       36.3
CC(=O)Oc1cccc(O[CH]C#N)c1    CC(=O)Oc1cccc(O[CH-]C#N)c1    42.8
CSc1cccc(O[CH]C(=O)O)c1      CSc1cccc(O[CH-]C(=O)O)c1      44.5
[CH2]C(=O)OCNCCc1ccccc1      [CH2-]C(=O)OCNCCc1ccccc1      45.6
[CH2]C(=O)Oc1cccc(OCC#N)c1   [CH2-]C(=O)Oc1cccc(OCC#N)c1   57.5
C[N]c1nccc(C(=O)OC)n1        C[N-]c1nccc(C(=O)OC)n1        58.2
[CH2]C(=O)c1cc(C(F)(F)F)on1  [CH2-]C(=O)c1cc(C(F)(F)F)on1  58.9
OB(O)C1=C[N]c2ccccc21        OB(O)c1c[n-]c2ccccc12         65.7
CC(CC([NH])=O)OC(=O)CN       CC(CC([NH-])=O)OC(=O)CN       73.8
[O]B(O)c1c[nH]c2ccccc12      [O-]B(O)c1c[nH]c2ccccc12      74.1
[C]#CC1(C=O)CCCC1P(C)CC      [C-]#CC1(C=O)CCCC1P(C)CC      80.5
CSc1cccc(OCC([O])=O)c1       CSc1cccc(OCC(=O)[O-])c1       92.2